Bonds broken and formed, computed (isolated molecules, 298.15 K, bond dissociation enthalpies in kJ/mol, machine-learned potential, ±2 kJ/mol):

CCc1cnc(O)cn1 + bromine, BrBr -> CC(Br)c1cnc(O)cn1 + hydrogen bromide, Br; broken C-H in CCc1cnc(O)cn1 365.6, Br-Br in bromine, BrBr 192.5; formed C-Br in CC(Br)c1cnc(O)cn1 242.0, H-Br in hydrogen bromide, Br 364.7; ΔH 558.1 - 606.7 = -48.6 kJ/mol

Nc1cc(C=O)on1 + methane, C -> CC(=O)c1cc(N)no1 + hydrogen, [H][H]; broken C-H in Nc1cc(C=O)on1 387.0, C-H in methane, C 438.0; formed C-C in CC(=O)c1cc(N)no1 371.3, H-H in hydrogen, [H][H] 435.4; ΔH 825.0 - 806.7 = 18.3 kJ/mol